# Electron affinities of radicals (computed, isolated molecules, 298.15 K, ±2 kJ/mol)

radical: anion; electron affinity (kJ/mol)
- C=N[NH]: C=N[NH-]; 125
- [O]c1cc2cccc(C3CC3)c2[nH]1: [O-]c1cc2cccc(C3CC3)c2[nH]1; 198
- OC1=Cc2cccc(C3CC3)c2[N]1: Oc1cc2cccc(C3CC3)c2[n-]1; 232
- [CH2]S(=O)(=O)c1ncccc1Cc1ccccc1: [CH2-]S(=O)(=O)c1ncccc1Cc1ccccc1; 237
- [NH]C(=O)[SiH2]CCc1ccccc1: [NH-]C(=O)[SiH2]CCc1ccccc1; 286